# Bond lengths and angles of CO[C@@H]1CS[C@H](P(C)C)[C@H]1CNC(C)=O (computed, isolated molecules, atoms numbered as in the SMILES, hydrogens last)

bond     length (Å)
C1-O2    1.412
O2-C3    1.411
C3-C4    1.523
C4-S5    1.803
S5-C6    1.840
C6-P7    1.856
P7-C8    1.835
P7-C9    1.832
C6-C10   1.542
C10-C11  1.526
C11-N12  1.447
N12-C13  1.360
C13-C14  1.506
C13=O15  1.221
C10-C3   1.525

angle       value (degrees)
C1-O2-C3    112.9
O2-C3-C4    114.0
O2-C3-C10   107.9
C4-C3-C10   106.5
C3-C4-S5    103.8
C4-S5-C6    93.2
S5-C6-P7    116.0
S5-C6-C10   107.2
P7-C6-C10   111.3
C6-P7-C8    101.2
C6-P7-C9    99.8
C8-P7-C9    99.5
C6-C10-C11  113.3
C6-C10-C3   108.7